**Computed geometry (isolated molecules, Å, at the energy minimum)**

31
C13H17N
H 1.98 2.85 -4.11
H 0.45 -4.88 3.76
C -0.56 -3.07 1.24
H -0.65 -3.85 0.50
H 1.16 1.08 0.57
C -0.85 0.73 1.40
C 0.90 2.78 -3.95
C 0.68 2.01 -1.95
H -1.88 0.87 1.05
C 0.50 3.41 -2.60
H -0.73 1.36 2.28
C 0.10 1.16 0.33
H 0.17 -5.35 2.19
H -1.32 1.67 -1.11
C -0.26 -3.40 2.56
C -0.65 -0.71 1.81
C -0.15 -2.38 3.50
H -0.97 -1.50 -0.15
C -0.34 -1.06 3.13
H 0.39 3.12 -4.85
C 0.51 1.41 -3.36
N -0.12 -4.74 2.94
H 1.11 0.54 -3.62
H 0.08 -2.62 4.53
H -0.55 3.69 -2.60
H 1.71 1.89 -1.61
H -0.26 -0.28 3.88
C -0.75 -1.74 0.88
H -0.54 1.19 -3.56
C -0.26 1.60 -0.87
H 1.09 4.23 -2.21
SMILES: Nc1ccc(C/C=C/C2CCC2)cc1

24
C10H12ClN
H 0.62 -4.43 0.54
N -0.26 -3.99 0.76
H 0.68 3.59 -2.46
H -2.30 -2.34 0.38
H -1.06 2.09 1.51
C 0.99 -0.55 1.24
C -0.12 1.71 1.11
C 0.15 2.39 -0.20
H 1.51 2.17 -3.12
H -2.25 0.11 0.56
C -1.34 -0.46 0.73
C -0.22 -2.60 0.81
H -1.00 -4.36 0.18
C 0.61 2.52 -2.63
H 0.65 2.03 1.83
Cl -0.71 2.27 -3.82
H 0.29 0.70 -1.44
H 1.87 -2.50 1.29
H 1.92 -0.05 1.48
C -1.37 -1.84 0.61
C 0.34 1.78 -1.37
C 0.97 -1.93 1.13
C -0.16 0.21 1.04
H 0.18 3.48 -0.17
SMILES: Nc1ccc(C/C=C/CCl)cc1